**Bonds broken and formed, computed (isolated molecules, 298.15 K, bond dissociation enthalpies in kcal/mol, ±0.5 kcal/mol)**

C=CCC1COOC1 + [H][H] → CC1COOC1 + C=C; broken C-C in C=CCC1COOC1 100.3, H-H in [H][H] 104.1; formed C-H in CC1COOC1 101.6, C-H in C=C 110.5; ΔH 204.4 - 212.1 = -7.7 kcal/mol